Reaction thermochemistry, calculated (gas phase, 298.15 K, from a machine-learned potential, ±3 kJ/mol)

reaction: type; heat of reaction (kJ/mol)
CC(=O)NCC=NCCCCl -> C=CCN=CCNC(C)=O + hydrogen chloride, Cl: reverse of the addition of hydrogen chloride to the C=C bond; 69.8
C=CCN=CCNC(=O)CCl + hydrogen chloride, Cl -> C=CCN=CCNC(C)=O + chlorine, ClCl: reverse of the chlorination of a saturated carbon; 111.7
CC(=O)NCC=NCC(C)O -> C=CCN=CCNC(C)=O + water, O: reverse of the addition of water to the C=C bond; 59.4
C=CCN=CCN + acetic acid, CC(=O)O -> C=CCN=CCNC(C)=O + water, O: reverse of the hydrolysis of the C(=O)-N bond; -30.0